Geometry, computed (isolated molecules, Å, at the energy minimum):

C[S@@](=O)C[C@H](Cl)C#N, C4H6ClNOS:

14
C4H6ClNOS
S 0.226 0.935 -1.041
C -0.038 -0.469 0.082
C 1.057 -1.721 1.882
H -0.371 -1.339 -0.483
N 0.848 -2.479 2.730
Cl 2.508 -1.358 -0.313
H -0.796 -0.169 0.807
C -1.519 1.234 -1.337
H -1.959 0.361 -1.818
O 0.718 2.025 -0.167
H 1.649 0.181 1.231
H -2.005 1.453 -0.388
H -1.581 2.093 -1.999
C 1.265 -0.748 0.813

Rotational constants (GHz): 2.364, 0.863, 0.730

CC(C)[C@@]1([Si](C)(C)C)CCN[C@@](CO)(C(=O)OCCN)C1, C15H32N2O3Si:

53
C15H32N2O3Si
C 0.359 0.378 1.008
O -1.997 1.921 -1.938
C -2.019 0.365 -0.079
H 3.079 0.743 3.006
H 1.570 2.984 0.628
C 1.129 1.003 -0.192
H -1.280 -0.996 1.352
C -0.222 1.478 1.920
H 0.569 -2.663 -4.337
N -2.373 1.492 0.774
H -0.841 -0.943 -5.467
C 0.477 -1.082 3.718
C 1.880 -0.026 -1.035
H -0.731 1.013 2.767
H 1.214 -1.178 -4.217
C -1.130 0.116 -3.663
C 2.088 2.128 0.200
N 0.430 -1.750 -3.929
H -0.571 -1.350 3.581
H -0.300 0.823 -3.728
H 2.729 -0.438 -0.487
H 0.564 2.113 2.331
H 3.758 -0.170 1.656
C 3.099 -0.234 2.522
H 1.246 -0.847 -1.366
H -0.551 -1.181 -0.231
H -2.017 0.599 -4.071
H 2.619 2.478 -0.686
H -3.597 -0.019 1.666
H -1.624 -1.879 -4.197
H -0.789 2.850 0.342
C -1.774 0.811 -1.518
H 0.955 -1.896 4.268
H 2.034 -2.512 0.339
H -3.039 -1.472 -0.634
H 2.280 0.457 -1.929
C -0.823 -1.167 -4.394
C -1.246 2.331 1.192
Si 1.377 -0.836 2.091
O -1.353 -0.203 -2.284
H 0.528 -2.968 1.132
H -1.642 3.092 1.865
H 0.518 -0.193 4.348
C 1.512 -2.527 1.294
H -3.027 2.072 0.259
O -3.712 -0.844 1.174
C -3.273 -0.539 -0.126
H 3.546 -0.940 3.226
H 2.061 -3.191 1.966
H 2.834 1.791 0.918
H 0.389 1.465 -0.852
H -4.058 -0.021 -0.692
C -0.852 -0.443 0.511

Rotational constants (GHz): 0.349, 0.230, 0.192

CC(C)[C@@]1([Si](C)(C)C)CCN[C@](CO)(C(=O)OCCN)C1, C15H32N2O3Si:

53
C15H32N2O3Si
H -0.015 -3.092 -1.880
H -2.733 -0.093 -0.393
H 0.820 0.627 -0.939
H -2.191 1.769 -2.039
H 1.906 -2.099 -2.476
H -3.864 1.731 -1.494
C 2.693 -3.479 0.611
H 0.756 4.376 -0.858
H -3.308 0.497 1.953
O 2.268 -0.890 0.161
H -2.060 4.120 1.195
Si -0.160 2.604 0.570
C 0.176 3.472 -1.058
H -0.524 4.653 1.871
C 3.370 -4.007 -0.637
H -2.309 -1.435 1.726
H 0.763 2.852 -1.736
C -0.977 0.892 0.317
H -2.755 2.922 -0.831
C -0.179 0.204 -0.830
H -3.230 2.210 1.550
H -0.705 -2.025 2.152
C -1.138 3.774 1.663
O 1.398 -2.962 0.290
H 2.529 -4.288 1.317
H 1.380 2.053 2.450
C 0.017 -2.008 -2.035
H -1.070 -2.878 0.067
O 1.122 -1.638 -2.821
N -1.132 -1.869 0.071
H -0.685 0.378 -1.779
C -1.255 -1.385 1.451
H -4.452 1.184 0.812
H 4.333 -4.429 -0.330
N 3.490 -2.961 -1.655
C -2.835 1.887 -1.169
H 3.983 -2.160 -1.279
C -0.008 -1.313 -0.660
H -1.181 0.506 2.467
H 2.091 1.570 0.909
C 1.497 2.340 1.404
H -0.733 3.771 -1.577
C -0.732 0.049 1.583
C 1.344 -1.644 -0.015
H 3.286 -2.698 1.082
H 2.063 3.274 1.381
H -0.887 -1.712 -2.563
C -2.493 0.914 -0.041
H 2.770 -4.816 -1.054
H 0.341 0.016 1.772
H 4.026 -3.303 -2.441
C -3.413 1.216 1.143
H -1.395 3.320 2.621

Rotational constants (GHz): 0.495, 0.183, 0.173

C=C(/C=C/CO)[S@@](C)=O, C6H10O2S:

19
C6H10O2S
H -1.408 -0.420 -1.279
O 1.489 -2.591 -2.197
H 1.714 -0.674 -2.731
H 1.439 -0.734 -0.183
C -2.279 0.377 1.123
H 0.053 -1.248 -2.888
H 0.109 2.658 1.328
C 0.944 -1.280 -2.255
H 0.864 -3.148 -1.727
S 0.238 0.402 2.032
O -0.474 0.803 3.266
H -2.503 0.715 2.125
C -1.013 0.149 0.762
C 0.622 -0.750 -0.896
H 1.277 1.734 0.325
C -0.610 -0.358 -0.544
C 0.907 1.919 1.331
H -3.087 0.213 0.423
H 1.717 2.233 1.985

Rotational constants (GHz): 2.671, 0.669, 0.607

C=C(/C=C\CO)[S@@](C)=O, C6H10O2S:

19
C6H10O2S
C 1.121 -0.094 0.427
S -1.687 -0.155 0.543
O 0.255 1.328 -2.535
C -1.400 0.983 1.901
C 1.551 0.412 -0.734
H 0.239 -0.682 -2.024
C -0.090 -2.274 0.723
H 2.403 1.082 -0.718
C 0.921 0.170 -2.073
O -1.765 0.698 -0.673
H -1.025 -2.809 0.826
C -0.073 -0.949 0.572
H -0.531 1.402 -1.977
H 1.634 0.173 1.344
H 1.695 -0.057 -2.805
H -0.560 1.624 1.645
H -2.307 1.574 2.000
H -1.211 0.418 2.812
H 0.829 -2.844 0.744

Rotational constants (GHz): 1.866, 1.137, 0.914

COC(=O)[C@@H]1C[C@H](CN)CCC1=O, C9H15NO3:

28
C9H15NO3
C 0.747 -2.818 -0.156
H 1.556 -0.195 -0.052
C 0.513 2.059 1.036
C 0.283 4.166 2.002
H 0.445 -1.009 -2.200
H 0.621 -4.766 -0.775
H -0.989 -2.018 -2.119
H 1.627 -2.668 -0.785
H -0.717 -4.238 -0.028
C -0.478 -1.187 -1.638
H 0.762 4.669 1.165
C -0.229 0.878 0.461
H -2.298 -0.129 -1.183
O -0.472 2.292 -1.465
H -0.519 4.771 2.406
O -0.336 2.956 1.551
H -1.035 -1.758 0.349
H 0.876 -0.651 1.497
C -0.674 1.211 -0.962
C -1.347 0.072 -1.685
C -0.108 -1.558 -0.206
H 1.106 -2.962 0.870
O 1.709 2.190 1.027
H -1.556 0.389 -2.704
H 1.027 3.950 2.764
H -1.140 0.720 1.045
C 0.616 -0.398 0.467
N 0.010 -3.967 -0.678

Rotational constants (GHz): 1.646, 0.426, 0.367